Electron affinities of radicals, calculated (isolated molecules, 298.15 K, ±1.8 kJ/mol)

{"radical": "FC1=C[N]C(Br)=N1", "anion": "Fc1c[n-]c(Br)n1", "electron_affinity_kj_per_mol": 294.5}
{"radical": "FC1=C[N]C(C(F)(F)F)=N1", "anion": "Fc1c[n-]c(C(F)(F)F)n1", "electron_affinity_kj_per_mol": 334.1}
{"radical": "FC1=C[N]C(Cl)=N1", "anion": "Fc1c[n-]c(Cl)n1", "electron_affinity_kj_per_mol": 288.8}
{"radical": "FC1=C[N]C(S)=N1", "anion": "Fc1c[n-]c(S)n1", "electron_affinity_kj_per_mol": 253.4}
{"radical": "Fc1c[nH]c([S])n1", "anion": "Fc1c[nH]c([S-])n1", "electron_affinity_kj_per_mol": 246.1}
{"radical": "FC1=C[N]C=N1", "anion": "Fc1c[n-]cn1", "electron_affinity_kj_per_mol": 261.1}
{"radical": "FC1=NC(c2ccccc2)=C[N]1", "anion": "Fc1nc(-c2ccccc2)c[n-]1", "electron_affinity_kj_per_mol": 273.8}
{"radical": "FC1=NC(Br)=C[N]1", "anion": "Fc1nc(Br)c[n-]1", "electron_affinity_kj_per_mol": 297.7}